Conformers of Oc1cnccc1S (computed, gas phase, atoms numbered as in the SMILES, hydrogens last, ±0.4 kJ/mol)

conformer: shape | relative energy (kJ/mol)
1: H9-O1-C2-C3 176°; C6-C7-S8-H13 99° | 0.0
2: H9-O1-C2-C3 0°; C6-C7-S8-H13 -179° | 0.6